Calculated bond strengths (gas phase, 298.15 K, from a machine-learned potential, ±0.03 eV):

CS(=O)(=O)c1ccc2c(C#N)c[nH]c2c1

bond,radicals formed,bond dissociation enthalpy (eV)
C-C,CS(=O)(=O)c1ccc2[c]c[nH]c2c1 + [C]#N,6.154
C-H,CS(=O)(=O)c1ccc2c(C#N)[c][nH]c2c1 + [H],5.243
C-H,CS(=O)(=O)c1[c]c2[nH]cc(C#N)c2cc1 + [H],5.033
C-H,CS(=O)(=O)c1c[c]c2c(C#N)c[nH]c2c1 + [H],4.982
C-H,CS(=O)(=O)c1[c]cc2c(C#N)c[nH]c2c1 + [H],4.981
C-H,[CH2]S(=O)(=O)c1ccc2c(C#N)c[nH]c2c1 + [H],4.518
N-H,CS(=O)(=O)c1ccc2c(c1)[N]C=C2C#N + [H],4.140
C-S,C[S](=O)=O + N#Cc1c[nH]c2c[c]ccc12,3.631
C-S,[CH3] + N#Cc1c[nH]c2cc([S](=O)=O)ccc12,3.120

CS(=O)(=O)c1ccc2c(C(N)=O)c[nH]c2c1

bond,radicals formed,bond dissociation enthalpy (eV)
C-H,CS(=O)(=O)c1ccc2c(C(N)=O)[c][nH]c2c1 + [H],5.140
C-H,CS(=O)(=O)c1[c]c2[nH]cc(C(N)=O)c2cc1 + [H],5.014
C-H,CS(=O)(=O)c1[c]cc2c(C(N)=O)c[nH]c2c1 + [H],4.963
C-H,CS(=O)(=O)c1c[c]c2c(C(N)=O)c[nH]c2c1 + [H],4.845
C-C,CS(=O)(=O)c1ccc2[c]c[nH]c2c1 + N[C]=O,4.731
N-H,CS(=O)(=O)c1ccc2c(C([NH])=O)c[nH]c2c1 + [H],4.722
C-H,[CH2]S(=O)(=O)c1ccc2c(C(N)=O)c[nH]c2c1 + [H],4.514
C-N,CS(=O)(=O)c1ccc2c([C]=O)c[nH]c2c1 + [NH2],4.200
N-H,CS(=O)(=O)c1ccc2c(c1)[N]C=C2C(N)=O + [H],4.132
C-S,C[S](=O)=O + NC(=O)c1c[nH]c2c[c]ccc12,3.662
C-S,[CH3] + NC(=O)c1c[nH]c2cc([S](=O)=O)ccc12,3.113

CS(=O)(=O)c1ccc2c(C3CC3)c[nH]c2c1

bond,radicals formed,bond dissociation enthalpy (eV)
C-C,CS(=O)(=O)c1ccc2[c]c[nH]c2c1 + [CH]1CC1,5.202
C-H,CS(=O)(=O)c1ccc2c(C3CC3)[c][nH]c2c1 + [H],5.178
C-H,CS(=O)(=O)c1[c]c2[nH]cc(C3CC3)c2cc1 + [H],5.004
C-H,CS(=O)(=O)c1[c]cc2c(C3CC3)c[nH]c2c1 + [H],4.968
C-H,CS(=O)(=O)c1c[c]c2c(C3CC3)c[nH]c2c1 + [H],4.905
C-H,CS(=O)(=O)c1ccc2c(C3[CH]C3)c[nH]c2c1 + [H],4.731
C-H,[CH2]S(=O)(=O)c1ccc2c(C3CC3)c[nH]c2c1 + [H],4.508
C-H,CS(=O)(=O)c1ccc2c([C]3CC3)c[nH]c2c1 + [H],4.238
N-H,CS(=O)(=O)c1ccc2c(c1)[N]C=C2C1CC1 + [H],3.903
C-S,C[S](=O)=O + [c]1ccc2c(C3CC3)c[nH]c2c1,3.690
C-S,[CH3] + O=[S](=O)c1ccc2c(C3CC3)c[nH]c2c1,3.096